## Computed geometry (gas phase, Å, at the energy minimum)

### O=CCCC[SiH3], C4H10OSi

Rotational constants (GHz): 6.332, 1.243, 1.120

16
C4H10OSi
O 1.9403 1.1127 -1.3029
C 2.1168 -0.0789 -1.2226
C 1.4261 -0.9769 -0.2341
C 0.3519 -0.2821 0.5885
C -0.8975 0.0548 -0.2283
Si -2.2097 0.9302 0.7759
H 2.8396 -0.5790 -1.8927
H 2.2145 -1.3923 0.4027
H 1.0175 -1.8286 -0.7869
H 0.0809 -0.9256 1.4274
H 0.7727 0.6317 1.0116
H -1.3273 -0.8610 -0.6446
H -0.6275 0.6910 -1.0734
H -1.6841 2.2099 1.2934
H -3.4084 1.2015 -0.0428
H -2.6056 0.0925 1.9288

### C#C[C@@H](CCCO)CN(C)C, C9H17NO

Rotational constants (GHz): 1.809, 0.475, 0.415

28
C9H17NO
C 0.8408 -1.5591 -2.3826
C 0.5990 -0.9509 -1.3698
C 0.2909 -0.1728 -0.1682
C -0.0989 1.2660 -0.5242
C 1.0189 2.0314 -1.2153
C 0.6255 3.4508 -1.5535
O 0.3450 4.1335 -0.3355
C -0.8279 -0.8281 0.6442
N -0.5634 -2.2028 1.0238
C -1.7524 -2.7871 1.6147
C 0.5498 -2.3023 1.9485
H 1.0541 -2.1143 -3.2617
H 1.1951 -0.1267 0.4447
H -0.3785 1.7868 0.3921
H -0.9821 1.2439 -1.1687
H 1.9002 2.0586 -0.5699
H 1.3051 1.5183 -2.1352
H 1.4394 3.9458 -2.0893
H -0.2576 3.4479 -2.2006
H 0.1071 5.0378 -0.5420
H -1.7379 -0.8171 0.0411
H -1.0127 -0.1979 1.5323
H -2.0648 -2.2657 2.5343
H -1.5613 -3.8297 1.8627
H -2.5743 -2.7473 0.9020
H 0.3900 -1.7022 2.8596
H 1.4718 -1.9744 1.4739
H 0.6790 -3.3420 2.2426

### C#C[C@@H](CF)CC[N+](=O)[O-], C6H8FNO2

Rotational constants (GHz): 1.626, 0.936, 0.691

18
C6H8FNO2
C -1.4611 -1.0879 2.1217
C -0.7085 -0.9370 1.1926
C 0.1642 -0.7633 0.0310
C 0.1369 -2.0408 -0.7952
F 1.0198 -1.9189 -1.8539
C -0.2657 0.4389 -0.8155
C -0.1832 1.7591 -0.0702
N 1.2472 2.0704 0.2269
O 1.9254 2.4948 -0.6957
O 1.6533 1.8430 1.3571
H -2.1083 -1.2196 2.9531
H 1.1890 -0.6152 0.3817
H -0.8584 -2.2159 -1.2039
H 0.4416 -2.8954 -0.1951
H -1.3022 0.3011 -1.1267
H 0.3511 0.4884 -1.7115
H -0.6948 1.7203 0.8863
H -0.5461 2.5779 -0.6828

### C#C[C@@H](CS)CCOC(C)=O, C8H12O2S

Rotational constants (GHz): 1.573, 0.462, 0.404

23
C8H12O2S
C -0.6597 -2.0817 -3.3514
C -0.5149 -1.5486 -2.2793
C -0.2959 -0.9195 -0.9753
C 0.0992 -1.9749 0.0657
S 1.7153 -2.7479 -0.2029
C 0.7087 0.2316 -1.1128
C 1.0256 0.9190 0.1932
O -0.2167 1.3676 0.7641
C -0.0977 2.0364 1.9279
C -1.4393 2.4678 2.4406
O 0.9592 2.2453 2.4635
H -0.8030 -2.5435 -4.2966
H -1.2475 -0.4989 -0.6407
H 0.1622 -1.5153 1.0512
H -0.6658 -2.7464 0.1103
H 1.4347 -3.2317 -1.4193
H 0.3051 0.9555 -1.8206
H 1.6413 -0.1507 -1.5275
H 1.5229 0.2561 0.9002
H 1.6757 1.7779 0.0370
H -1.3103 3.0225 3.3625
H -1.9357 3.0856 1.6955
H -2.0637 1.5938 2.6146

### C#CC[C@@H](CCC1CC1)c1ccccc1, C15H18

Rotational constants (GHz): 0.553, 0.467, 0.289

33
C15H18
C -2.9005 -2.4324 2.6746
C -2.5155 -1.3591 2.2825
C -2.0207 -0.0686 1.8080
C -0.5941 -0.1499 1.2342
C -0.5353 -1.0762 0.0195
C 0.8782 -1.2789 -0.5096
C 0.9145 -2.1891 -1.7069
C 0.6347 -1.6109 -3.0646
C 2.0270 -2.0594 -2.7047
C -0.0872 1.2373 0.9180
C -0.6975 2.0186 -0.0660
C -0.2303 3.2953 -0.3533
C 0.8605 3.8137 0.3383
C 1.4771 3.0457 1.3179
C 1.0038 1.7683 1.6031
H -3.2490 -3.3727 3.0225
H -2.0376 0.6456 2.6325
H -2.6981 0.3167 1.0429
H 0.0485 -0.5701 2.0130
H -0.9646 -2.0419 0.2959
H -1.1647 -0.6706 -0.7785
H 1.5093 -1.6848 0.2869
H 1.3101 -0.3130 -0.7868
H 0.5444 -3.1922 -1.5354
H 0.4521 -0.5467 -3.1175
H 0.0807 -2.2042 -3.7756
H 2.4053 -2.9552 -3.1722
H 2.7668 -1.2935 -2.5224
H -1.5433 1.6277 -0.6173
H -0.7162 3.8854 -1.1178
H 1.2255 4.8058 0.1137
H 2.3266 3.4373 1.8597
H 1.4894 1.1725 2.3655